**Acidities (calculated, isolated molecules, 298.15 K, from a machine-learned potential, ±0.5 kcal/mol)**

CCC1CC(NC(C)=O)OC1=O

| ion formed | atom | deprotonation enthalpy (kcal/mol) |
| --- | --- | --- |
| CCC1CC([N-]C(C)=O)OC1=O | N | 343.9 |
| CC[C-]1CC(NC(C)=O)OC1=O | C | 358.9 |
| [CH2-]C(=O)NC1CC(CC)C(=O)O1 | C | 364.6 |

CCC1CC(O)OC1=O

| ion formed | atom | deprotonation enthalpy (kcal/mol) |
| --- | --- | --- |
| CC[C-]1CC(O)OC1=O | C | 364.4 |

CCC1CC(OC(C)=O)C(=O)O1

| ion formed | atom | deprotonation enthalpy (kcal/mol) |
| --- | --- | --- |
| CCC1C[C-](OC(C)=O)C(=O)O1 | C | 360.8 |
| [CH2-]C(=O)OC1CC(CC)OC1=O | C | 361.9 |